Molecules in contact, computed (isolated molecules, best geometry found, against the relaxed molecules far apart, from a machine-learned potential, ±0.4 kJ/mol):

pair,binding energy (kJ/mol),closest contact
C/C=C/[N+](=O)[O-] with benzonitrile (N#Cc1ccccc1),25.1,H···C 2.82 Å
CS/C=C/C=O with c1cnc[nH]1,38.6,O···H 1.96 Å
bromide ([Br-]) with N-methylacetamide (CNC(C)=O),87.3,Br···H 2.28 Å